## Calculated isomers (gas phase, 298.15 K)

### C3H5NO4S (±0.4 kcal/mol)

isomer: relative enthalpy (kcal/mol)
O=C(CO)SC[N+](=O)[O-]: 85.0
O=C(O)CN(S)C(=O)O: 0.0
COC(=O)N(S)C(=O)O: 6.0
O=C(CS)[C@H](O)[N+](=O)[O-]: 84.9
O=[N+]([O-])COC(=S)CO: 96.6

### C10H11N (±0.5 kcal/mol)

C=Cc1ccnc(C2CC2)c1: 30.6
C#CC/C=C/[C@H]1C[C@@H]1CC#N: 78.3
C=C[C@H]1CN1c1ccccc1: 41.3
CC#Cc1ccc(C2CC2)[nH]1: 56.7
c1cnc2c(c1)C[C@H]1CC[C@@H]21: 15.0
CC(C)c1ccc(C#N)cc1: 0.0

### C14H19N5O (±0.3 kcal/mol)

O[C@H](C[C@H]1CCCCc2ccncc21)Cn1ncnn1: 0.0
O[C@H](C[C@@H]1CCCCc2ccncc21)Cn1ncnn1: 2.0

### C11H18O3 (±0.2 kcal/mol)

C=CO[C@H](/C=C\C(=O)OC)C(C)(C)C: 0.8
C=CO[C@H](/C=C/C(=O)OC)C(C)(C)C: 0.0

### C10H16O (±0.2 kcal/mol)

CC#C[C@H](O)/C=C/C(C)(C)C: 0.0
CC#C[C@H](O)/C=C\C(C)(C)C: 5.0

### C9H10BrNO3 (±0.6 kcal/mol)

O=[N+]([O-])c1ccc(C[C@H](Br)CO)cc1: 65.7
Nc1ccc(COC(=O)OCBr)cc1: 0.0
COC(=O)c1ccc(Br)c(N)c1OC: 11.0
COc1ccc(N[C@H](Br)C(=O)O)cc1: 5.2

### C8H7NOS (±0.5 kcal/mol)

OCc1ccc2scnc2c1: 0.0
COc1cccc2nscc12: 15.0
C#Cc1cscc1NC(C)=O: 31.1
Cc1cc(-c2cccs2)no1: 32.8
COc1cccc2ncsc12: 5.9
ONc1ccc2ccsc2c1: 33.6
C[S@](=O)c1ccc(C#N)cc1: 25.1
CSc1nc2ccccc2o1: 2.7

### C12H11NO4 (±0.7 kcal/mol)

O=C(O)C[C@H]1C=C(c2ccc([N+](=O)[O-])cc2)C1: 21.2
O=C(O)C1=CCC[C@H]1c1ccc([N+](=O)[O-])cc1: 0.8
CC(=O)O[C@@H]1[C@H]2[C@H](c3ccc([N+](=O)[O-])cc3)[C@@H]12: 50.9
O=C(O)[C@H]1CCC=C1c1ccc([N+](=O)[O-])cc1: 0.0